## Computed isomers (gas phase, 298.15 K, machine-learned potential, ±0.3 kcal/mol)

### C6H9BrO2

isomer	enthalpy above the lowest of these (kcal/mol)
CC#CC[C@H](O)[C@H](O)Br	1.4
CC#CC[C@H](O)[C@@H](O)Br	0.0

### C12H11N7O3

isomer	enthalpy above the lowest of these (kcal/mol)
OCCc1nccc(Nc2conn2)c1/N=C\c1conn1	1.1
OCCc1nccc(Nc2conn2)c1/N=C/c1conn1	0.0